Relaxed molecules: computed positions (bohr); atoms in the order of the SMILES, hydrogens last

N[C@@H](C=O)/C=C/C1CC1

Positions:
N1 3.121 2.658 -3.962
C2 1.799 0.392 -3.194
C3 3.644 -1.796 -3.078
O4 5.758 -1.718 -3.920
C5 0.542 0.732 -0.673
C6 -1.845 0.074 -0.202
C7 -3.135 0.279 2.269
C8 -1.680 0.508 4.687
C9 -3.034 -1.916 4.093
H10 4.545 2.215 -5.160
H11 1.946 3.900 -4.802
H12 0.349 -0.257 -4.542
H13 2.889 -3.526 -2.190
H14 1.714 1.570 0.781
H15 -2.972 -0.690 -1.740
H16 -4.932 1.254 2.211
H17 -2.454 1.703 6.147
H18 0.356 0.495 4.584
H19 -4.721 -2.367 5.144
H20 -1.890 -3.514 3.543

Bonds of each atom but hydrogen, with their lengths:
N1: C2 2.734, H10 1.913, H11 1.905
C2: N1 2.734, C3 2.864, C5 2.837, H12 2.083
C3: C2 2.864, O4 2.277, H13 2.086
O4: C3 2.277
C5: C2 2.837, C6 2.520, H14 2.047
C6: C5 2.520, C7 2.795, H15 2.054
C7: C6 2.795, C8 2.831, C9 2.856, H16 2.045
C8: C7 2.831, C9 2.839, H17 2.039, H18 2.039
C9: C7 2.856, C8 2.839, H19 2.038, H20 2.041

Angles: N1–C2–C3 109°, N1–C2–C5 111°, C3–C2–C5 110°, C2–C3–O4 124°, C2–C5–C6 124°, C5–C6–C7 126°, C6–C7–C8 122°, C6–C7–C9 119°, C8–C7–C9 60°, C7–C8–C9 60°, C7–C9–C8 60°

O=C1N[C@@H](C(F)(F)F)[C@@H]1c1ccccc1

Positions:
O1 -0.076 -4.654 -3.652
C2 1.044 -2.834 -2.902
N3 3.569 -2.333 -2.578
C4 3.203 0.134 -1.442
C5 4.476 2.256 -2.861
F6 3.793 2.353 -5.282
F7 6.992 1.999 -2.793
F8 3.906 4.481 -1.806
C9 0.321 -0.192 -1.893
C10 -1.378 -0.084 0.377
C11 -1.144 1.893 2.107
C12 -2.742 2.034 4.185
C13 -4.592 0.203 4.549
C14 -4.835 -1.766 2.827
C15 -3.236 -1.913 0.745
H16 5.108 -3.443 -2.721
H17 3.742 0.271 0.540
H18 -0.366 1.019 -3.413
H19 0.283 3.332 1.822
H20 -2.543 3.572 5.514
H21 -5.839 0.314 6.162
H22 -6.270 -3.194 3.102
H23 -3.417 -3.447 -0.593

Bonds of each atom but hydrogen, with their lengths:
O1: C2 2.265
C2: O1 2.265, N3 2.595, C9 2.919
N3: C2 2.595, C4 2.741, H16 1.903
C4: N3 2.741, C5 2.853, C9 2.935, H17 2.059
C5: C4 2.853, F6 2.517, F7 2.530, F8 2.528
F6: C5 2.517
F7: C5 2.530
F8: C5 2.528
C9: C2 2.919, C4 2.935, C10 2.837, H18 2.061
C10: C9 2.837, C11 2.637, C15 2.633
C11: C10 2.637, C12 2.625, H19 2.047
C12: C11 2.625, C13 2.628, H20 2.042
C13: C12 2.628, C14 2.627, H21 2.042
C14: C13 2.627, C15 2.629, H22 2.043
C15: C10 2.633, C14 2.629, H23 2.044

Angles: O1–C2–N3 133°, O1–C2–C9 136°, N3–C2–C9 91°, C2–N3–C4 95°, N3–C4–C5 114°, N3–C4–C9 88°, C5–C4–C9 116°, C4–C5–F6 113°, C4–C5–F7 111°, C4–C5–F8 110°, F6–C5–F7 107°, F6–C5–F8 108°, F7–C5–F8 108°, C2–C9–C4 85°, C2–C9–C10 117°, C4–C9–C10 117°, C9–C10–C11 120°, C9–C10–C15 121°, C11–C10–C15 119°, C10–C11–C12 120°, C11–C12–C13 120°, C12–C13–C14 120°, C13–C14–C15 120°, C10–C15–C14 120°